**Conformers (calculated, isolated molecules, atoms numbered as in the SMILES, hydrogens last, ±0.1 kcal/mol)**

C=C(C)/C=C\OP(=O)(O)O

| conformer | shape | relative energy (kcal/mol) |
| --- | --- | --- |
| 1 | C1-C2-C4-C5 -178°; C4-C5-O6-P7 -147°; C5-O6-P7-O8 -42°; O6-P7-O9-H18 -152°; O6-P7-O10-H19 96° | 0.00 |
| 2 | C1-C2-C4-C5 -177°; C4-C5-O6-P7 -144°; C5-O6-P7-O8 -41°; O6-P7-O9-H18 -57°; O6-P7-O10-H19 -143° | 1.14 |
| 3 | C1-C2-C4-C5 -180°; C4-C5-O6-P7 -161°; C5-O6-P7-O8 -35°; O6-P7-O9-H18 91°; O6-P7-O10-H19 51° | 1.35 |
| 4 | C1-C2-C4-C5 9°; C4-C5-O6-P7 164°; C5-O6-P7-O8 39°; O6-P7-O9-H18 154°; O6-P7-O10-H19 -95° | 1.66 |

C1CC([C@H]2CC[C@@H](C3CC3)CC2)C1

| conformer | shape | relative energy (kcal/mol) |
| --- | --- | --- |
| 1 | C2-C3-C4-C5 171°; C6-C7-C8-C9 -83°; C3 on C4 equatorial; C8 on C7 axial | 0.00 |
| 2 | C2-C3-C4-C5 -66°; C6-C7-C8-C9 -83°; C3 on C4 equatorial; C8 on C7 axial | 1.55 |
| 3 | C2-C3-C4-C5 171°; C6-C7-C8-C9 -163°; C3 on C4 equatorial; C8 on C7 axial | 3.04 |
| 4 | C2-C3-C4-C5 53°; C6-C7-C8-C9 -162°; C3 on C4 equatorial; C8 on C7 axial | 4.52 |
| 5 | C2-C3-C4-C5 -65°; C6-C7-C8-C9 -160°; C3 on C4 equatorial; C8 on C7 axial | 4.62 |

C1CC([C@H]2CC[C@H](C3CC3)CC2)C1

| conformer | shape | relative energy (kcal/mol) |
| --- | --- | --- |
| 1 | C2-C3-C4-C5 66°; C6-C7-C8-C9 83°; C3 on C4 equatorial; C8 on C7 equatorial | 0.00 |
| 2 | C2-C3-C4-C5 168°; C6-C7-C8-C9 154°; C3 on C4 equatorial; C8 on C7 equatorial | 1.32 |
| 3 | C2-C3-C4-C5 -176°; C6-C7-C8-C9 83°; C3 on C4 equatorial; C8 on C7 equatorial | 1.61 |
| 4 | C2-C3-C4-C5 169°; C6-C7-C8-C9 -78°; C3 on C4 equatorial; C8 on C7 equatorial | 2.99 |
| 5 | C2-C3-C4-C5 -176°; C6-C7-C8-C9 -45°; C3 on C4 equatorial; C8 on C7 equatorial | 3.28 |

C=C(CO/C=C\[Si](C)(C)C)S(C)(=O)=O

| conformer | shape | relative energy (kcal/mol) |
| --- | --- | --- |
| 1 | C1-C2-C3-O4 120°; C2-C3-O4-C5 -70°; C3-O4-C5-C6 -174°; C5-C6-Si7-C8 60°; C1-C2-S11-C12 -107° | 0.00 |
| 2 | C1-C2-C3-O4 -113°; C2-C3-O4-C5 -153°; C3-O4-C5-C6 -161°; C5-C6-Si7-C8 180°; C1-C2-S11-C12 108° | 0.14 |
| 3 | C1-C2-C3-O4 116°; C2-C3-O4-C5 154°; C3-O4-C5-C6 156°; C5-C6-Si7-C8 -57°; C1-C2-S11-C12 -106° | 0.14 |
| 4 | C1-C2-C3-O4 -117°; C2-C3-O4-C5 71°; C3-O4-C5-C6 -179°; C5-C6-Si7-C8 -29°; C1-C2-S11-C12 110° | 0.58 |
| 5 | C1-C2-C3-O4 -119°; C2-C3-O4-C5 175°; C3-O4-C5-C6 161°; C5-C6-Si7-C8 60°; C1-C2-S11-C12 101° | 0.68 |

Cc1ccc([C@@H](O)CC(=O)C[S@](C)=O)cc1

| conformer | shape | relative energy (kcal/mol) |
| --- | --- | --- |
| 1 | C4-C5-C6-O7 166°; C5-C6-O7-H23 -149°; C5-C6-C8-C9 172°; C6-C8-C9-O10 -102°; C8-C9-C11-S12 -120°; hydrogen bond O7-H···O14 1.80 Å | 0.00 |
| 2 | C4-C5-C6-O7 169°; C5-C6-O7-H23 -175°; C5-C6-C8-C9 177°; C6-C8-C9-O10 8°; C8-C9-C11-S12 86°; hydrogen bond O7-H···O10 2.10 Å | 0.02 |
| 3 | C4-C5-C6-O7 -159°; C5-C6-O7-H23 42°; C5-C6-C8-C9 -54°; C6-C8-C9-O10 113°; C8-C9-C11-S12 103°; hydrogen bond O7-H···O14 1.76 Å | 0.40 |
| 4 | C4-C5-C6-O7 17°; C5-C6-O7-H23 149°; C5-C6-C8-C9 -52°; C6-C8-C9-O10 138°; C8-C9-C11-S12 -74°; hydrogen bond O7-H···O14 1.86 Å | 0.75 |
| 5 | C4-C5-C6-O7 -13°; C5-C6-O7-H23 168°; C5-C6-C8-C9 -71°; C6-C8-C9-O10 57°; C8-C9-C11-S12 76°; hydrogen bond O7-H···O14 1.85 Å | 0.84 |

COCCOCF

| conformer | shape | relative energy (kcal/mol) |
| --- | --- | --- |
| 1 | C1-O2-C3-C4 -177°; O2-C3-C4-O5 69°; C3-C4-O5-C6 -97°; C4-O5-C6-F7 -76° | 0.00 |
| 2 | C1-O2-C3-C4 -176°; O2-C3-C4-O5 72°; C3-C4-O5-C6 -166°; C4-O5-C6-F7 -69° | 0.27 |
| 3 | C1-O2-C3-C4 -179°; O2-C3-C4-O5 178°; C3-C4-O5-C6 176°; C4-O5-C6-F7 70° | 0.58 |
| 4 | C1-O2-C3-C4 167°; O2-C3-C4-O5 -82°; C3-C4-O5-C6 59°; C4-O5-C6-F7 -87° | 0.80 |
| 5 | C1-O2-C3-C4 179°; O2-C3-C4-O5 172°; C3-C4-O5-C6 86°; C4-O5-C6-F7 -75° | 0.83 |